Geometry and vibrations (computed, isolated molecules, Å, at the energy minimum):

NCSSCc1ccccc1, C8H11NS2:

Frequencies (harmonic, cm-1): 35, 54, 67, 91, 156, 186, 206, 306, 338, 354, 400, 410, 483, 524, 570, 626, 628, 684, 709, 781, 823, 852, 857, 872, 888, 930, 987, 1006, 1019, 1049, 1095, 1135, 1146, 1157, 1175, 1199, 1228, 1265, 1300, 1335, 1362, 1389, 1466, 1480, 1489, 1532, 1632, 1652, 1671, 3054, 3068, 3122, 3144, 3171, 3182, 3191, 3200, 3210, 3499, 3586
Zero-point energy: 111.5 kcal/mol
Entropy at 298.15 K (vibrations below 60 cm^-1 counted as 60): 448.5 J/(mol K)
Rotational constants (GHz): 1.246, 0.640, 0.562

22
C8H11NS2
H 1.775 1.811 0.117
H -0.857 -0.966 2.025
C 0.048 -0.970 -2.044
C -0.702 -0.033 1.497
H -2.433 2.603 0.259
H -0.341 -0.163 -1.430
S 1.747 -2.036 0.235
H 0.097 -0.636 -3.080
C 1.743 -0.589 1.354
S 1.836 -1.206 -1.613
H -2.779 0.490 1.500
H -0.844 -2.413 -0.959
C 0.589 0.329 1.109
N -0.797 -2.118 -1.926
H 1.701 -1.034 2.350
C -1.784 0.782 1.197
H 2.693 -0.071 1.243
H -0.429 -2.894 -2.461
C -1.589 1.972 0.499
H -0.147 3.270 -0.417
C 0.778 1.528 0.425
C -0.306 2.346 0.120

COC(=O)CC(=O)c1ccc(OC)cc1, C11H12O4:

Frequencies (harmonic, cm-1): 23, 42, 55, 81, 103, 131, 142, 156, 195, 244, 276, 285, 311, 330, 402, 424, 462, 489, 514, 543, 618, 629, 651, 708, 734, 803, 827, 834, 858, 875, 958, 973, 1002, 1026, 1050, 1072, 1084, 1131, 1176, 1182, 1186, 1200, 1214, 1220, 1276, 1294, 1305, 1337, 1342, 1357, 1454, 1466, 1479, 1481, 1497, 1507, 1508, 1517, 1554, 1623, 1656, 1738, 1792, 3027, 3067, 3084, 3098, 3147, 3149, 3164, 3184, 3196, 3200, 3214, 3225
Zero-point energy: 134.6 kcal/mol
Entropy at 298.15 K (vibrations below 60 cm^-1 counted as 60): 507.3 J/(mol K)
Rotational constants (GHz): 1.018, 0.336, 0.289

27
C11H12O4
C 0.302 -3.802 0.980
C 0.573 0.589 -0.339
C -0.003 3.852 2.211
C 0.921 -1.816 -2.042
H 0.841 4.201 1.615
H 1.773 -1.187 -2.291
H 1.267 2.002 1.110
C -1.715 0.817 -1.044
H -0.647 -4.282 1.187
O -1.276 -1.320 -2.794
H -0.411 4.678 2.783
C -0.488 0.145 -1.122
O -1.057 3.394 1.384
H 1.103 -4.535 0.931
C -0.373 -1.012 -2.045
O 2.238 -2.393 -0.100
C -1.874 1.895 -0.202
H 1.534 0.095 -0.376
H 0.808 -2.590 -2.797
H -2.815 2.420 -0.127
C 0.427 1.680 0.516
H -2.533 0.468 -1.657
C -0.801 2.332 0.586
C 1.202 -2.470 -0.711
H 0.538 -3.065 1.744
O 0.136 -3.160 -0.290
H 0.331 3.067 2.891

CCOc1cccc(C[C@@]23CO[C@@H]2[C@@H](C)CCN3C(F)F)c1, C17H23F2NO2:

Frequencies (harmonic, cm-1): 29, 38, 49, 57, 78, 84, 97, 115, 124, 154, 173, 191, 213, 226, 234, 256, 257, 293, 320, 330, 362, 376, 396, 437, 460, 464, 485, 492, 510, 549, 565, 568, 600, 646, 672, 711, 744, 752, 789, 806, 816, 829, 877, 896, 898, 902, 922, 951, 957, 969, 972, 983, 987, 1014, 1015, 1028, 1036, 1050, 1076, 1084, 1088, 1102, 1122, 1132, 1143, 1151, 1158, 1178, 1193, 1196, 1210, 1212, 1235, 1275, 1290, 1292, 1318, 1323, 1336, 1339, 1346, 1354, 1359, 1366, 1374, 1387, 1397, 1405, 1413, 1422, 1423, 1427, 1475, 1479, 1484, 1487, 1493, 1502, 1506, 1508, 1516, 1522, 1529, 1531, 1641, 1648, 3010, 3025, 3026, 3031, 3034, 3037, 3049, 3050, 3052, 3080, 3099, 3100, 3110, 3111, 3113, 3117, 3128, 3129, 3151, 3174, 3192, 3209, 3225
Zero-point energy: 239.5 kcal/mol
Entropy at 298.15 K (vibrations below 60 cm^-1 counted as 60): 618.7 J/(mol K)
Rotational constants (GHz): 0.381, 0.258, 0.199

45
C17H23F2NO2
H -0.660 0.052 -4.502
O -1.580 -1.222 3.180
H -0.977 3.068 1.693
N -1.381 -1.164 0.226
H 0.874 -0.821 -1.607
F -1.051 -2.083 -1.869
H 0.283 2.255 2.623
H 1.548 -0.625 -3.560
H -0.594 0.485 -2.797
H -2.615 0.020 -0.923
H -1.254 -3.159 -0.197
C -0.162 0.691 -3.773
F -2.954 -2.368 -0.894
C -2.486 0.830 1.070
C 2.127 0.936 -1.595
H -1.064 0.771 -0.557
C 1.327 0.419 -3.792
C -1.625 -2.225 -0.612
H 1.740 0.637 -4.774
C -0.737 -0.296 2.457
H -3.304 0.208 1.435
C 1.678 -0.445 0.340
H -0.355 1.731 -4.030
C -1.869 0.158 -0.142
H -1.944 1.278 3.098
C -0.448 2.125 1.825
C -0.483 -1.354 1.351
H -2.896 1.801 0.788
H 0.185 -0.116 3.021
C 0.976 -1.619 0.968
C 3.102 1.490 0.534
C -1.089 -2.320 2.393
C 2.488 0.380 1.112
O 2.047 1.275 -2.908
H 2.641 0.160 2.160
C 1.502 -0.168 -1.021
H 0.107 1.917 0.909
C 2.921 1.775 -0.808
H 1.512 -1.909 1.873
H 1.008 -2.477 0.290
C -1.438 1.015 2.166
H 3.730 2.133 1.134
H -1.895 -2.970 2.053
H -0.338 -2.895 2.939
H 3.400 2.623 -1.276